Isomers (computed, gas phase, 298.15 K, ±0.3 kcal/mol):

**C10H9NO2**

isomer	relative enthalpy (kcal/mol)
C=CO[C@H](C#N)/C=C/c1ccco1	0.0
C=CO[C@H](C#N)/C=C\c1ccco1	0.6

**C14H20BrN3OS**

isomer	relative enthalpy (kcal/mol)
C=Cc1nsnc1O[C@]12CCCCC[C@@H]1CNC[C@H]2Br	0.0
C=Cc1nsnc1O[C@]12CCCCC[C@H]1CNC[C@@H]2Br	0.8
C=Cc1nsnc1O[C@]12CCCCC[C@@H]1CNC[C@@H]2Br	6.2
C=Cc1nsnc1O[C@]12CCCCC[C@H]1CNC[C@H]2Br	6.9

**C15H28ClNO5**

isomer	relative enthalpy (kcal/mol)
CCOC[C@]1(Cl)COCCC[C@@H]1[C@](C)(C[N+](=O)[O-])[C@@H](C)CO	0.0
CCOC[C@]1(Cl)COCCC[C@H]1[C@@](C)(C[N+](=O)[O-])[C@H](C)CO	0.8
CCOC[C@]1(Cl)COCCC[C@@H]1[C@](C)(C[N+](=O)[O-])[C@H](C)CO	0.9
CCOC[C@]1(Cl)COCCC[C@H]1[C@](C)(C[N+](=O)[O-])[C@H](C)CO	1.9